**Computed conformers (gas phase, atoms numbered as in the SMILES, hydrogens last, ±0.1 kcal/mol)**

C[C@H]1CC[C@H]2CC[C@@H](C(=O)N[C@H]3CC[C@@H]4CC[C@@H]4NC3)CCC[C@@H]21:

conformer: shape | ΔE (kcal/mol)
- 1: C7-C8-C9-O10 80°; C8-C9-N11-C12 173°; C9-N11-C12-C13 158° | 0.00
- 2: C7-C8-C9-O10 45°; C8-C9-N11-C12 -176°; C9-N11-C12-C13 -68° | 0.42
- 3: C7-C8-C9-O10 53°; C8-C9-N11-C12 -172°; C9-N11-C12-C13 77° | 1.15
- 4: C7-C8-C9-O10 -105°; C8-C9-N11-C12 172°; C9-N11-C12-C13 155° | 1.33
- 5: C7-C8-C9-O10 -165°; C8-C9-N11-C12 173°; C9-N11-C12-C13 -65° | 1.38

C[C@H]1CC[C@@H]2CC[C@H](C(=O)N[C@H]3CC[C@H]4CC[C@H]4NC3)CCC[C@@H]21:

- 1: C7-C8-C9-O10 -172°; C8-C9-N11-C12 -177°; C9-N11-C12-C13 75° | 0.00
- 2: C7-C8-C9-O10 -161°; C8-C9-N11-C12 -178°; C9-N11-C12-C13 78° | 0.08
- 3: C7-C8-C9-O10 -91°; C8-C9-N11-C12 -167°; C9-N11-C12-C13 79° | 3.61
- 4: C7-C8-C9-O10 -134°; C8-C9-N11-C12 -171°; C9-N11-C12-C13 75° | 4.82